Calculated bond dissociation enthalpies (isolated molecules, 298.15 K, ±1.9 kJ/mol)

**CPc1ccncc1**

| bond | radicals formed | bond dissociation enthalpy (kJ/mol) |
| --- | --- | --- |
| C-P | [CH3] + [PH]c1ccncc1 | 290.1 |
| P-H | C[P]c1ccncc1 + [H] | 321.3 |
| C-P | C[PH] + [c]1ccncc1 | 348.5 |
| C-H | [CH2]Pc1ccncc1 + [H] | 411.2 |
| C-H | CPc1c[c]ncc1 + [H] | 447.6 |
| C-H | CPc1[c]cncc1 + [H] | 470.2 |

**CP(C)n1cccn1**

| bond | radicals formed | bond dissociation enthalpy (kJ/mol) |
| --- | --- | --- |
| C-P | [CH3] + C[P]n1cccn1 | 310.0 |
| N-P | C[P]C + C1=C[N]N=C1 | 370.9 |
| C-H | [CH2]P(C)n1cccn1 + [H] | 418.2 |
| C-H | CP(C)n1cc[c]n1 + [H] | 486.0 |
| C-H | CP(C)n1[c]ccn1 + [H] | 500.4 |
| C-H | CP(C)n1c[c]cn1 + [H] | 503.9 |

**CC1CCCC(S)N1**

| bond | radicals formed | bond dissociation enthalpy (kJ/mol) |
| --- | --- | --- |
| C-S | CC1CCC[CH]N1 + [SH] | 290.5 |
| C-C | [CH3] + SC1CCC[CH]N1 | 352.2 |
| S-H | CC1CCCC([S])N1 + [H] | 365.1 |
| C-H | CC1CCC[C](S)N1 + [H] | 370.2 |
| C-H | C[C]1CCCC(S)N1 + [H] | 383.2 |
| N-H | CC1CCCC(S)[N]1 + [H] | 406.2 |
| C-H | CC1C[CH]CC(S)N1 + [H] | 414.2 |
| C-H | CC1CC[CH]C(S)N1 + [H] | 415.2 |
| C-H | CC1[CH]CCC(S)N1 + [H] | 422.3 |
| C-H | [CH2]C1CCCC(S)N1 + [H] | 428.0 |

**COC1CC1**

| bond | radicals formed | bond dissociation enthalpy (kJ/mol) |
| --- | --- | --- |
| C-O | [CH3] + [O]C1CC1 | 298.5 |
| C-O | C[O] + [CH]1CC1 | 393.9 |
| C-H | [CH2]OC1CC1 + [H] | 404.1 |
| C-H | CO[C]1CC1 + [H] | 430.6 |
| C-H | COC1[CH]C1 + [H] | 455.2 |